Conformers (computed, gas phase, atoms numbered as in the SMILES, hydrogens last, machine-learned potential, ±0.1 kcal/mol)

NC(=O)[C@@H]1CC[C@H]2S[C@]2(C(=O)O)C1:

conformer	shape	relative energy (kcal/mol)
1	H14-N1-C2-O3 176°; N1-C2-C4-C5 -131°; S8-C9-C10-O11 -158°; C9-C10-O12-H22 -11°; C2 on C4 equatorial; S8 on C7 equatorial; S8 on C9 equatorial; C10 on C9 axial	0.00
2	H14-N1-C2-O3 -1°; N1-C2-C4-C5 -142°; S8-C9-C10-O11 -165°; C9-C10-O12-H22 -8°	1.23
3	H14-N1-C2-O3 6°; N1-C2-C4-C5 -138°; S8-C9-C10-O11 -139°; C9-C10-O12-H22 -178°; C2 on C4 equatorial; S8 on C7 equatorial; S8 on C9 equatorial; C10 on C9 axial	1.41
4	H14-N1-C2-O3 4°; N1-C2-C4-C5 -134°; S8-C9-C10-O11 57°; C9-C10-O12-H22 177°; C2 on C4 equatorial; S8 on C7 equatorial; S8 on C9 equatorial; C10 on C9 axial	1.79

O=C1NC(=O)[C@@H](B(O)O)[C@@H]1CCl:

conformer	shape	relative energy (kcal/mol)
1	C4-C6-B7-O8 -30°; C6-B7-O8-H15 5°; C6-B7-O9-H16 179°; C6-C10-C11-Cl12 -56°; hydrogen bond O8-H···O5 2.02 Å	0.00
2	C4-C6-B7-O8 143°; C6-B7-O8-H15 179°; C6-B7-O9-H16 6°; C6-C10-C11-Cl12 64°; hydrogen bond O9-H···O5 2.06 Å	1.94
3	C4-C6-B7-O8 -23°; C6-B7-O8-H15 1°; C6-B7-O9-H16 7°; C6-C10-C11-Cl12 67°; hydrogen bond O8-H···O5 2.00 Å	3.14
4	C4-C6-B7-O8 154°; C6-B7-O8-H15 179°; C6-B7-O9-H16 4°; C6-C10-C11-Cl12 168°; hydrogen bond O9-H···O5 2.01 Å	4.11
5	C4-C6-B7-O8 76°; C6-B7-O8-H15 -177°; C6-B7-O9-H16 177°; C6-C10-C11-Cl12 -56°	8.01

C[C@@H](c1ccccc1)c1cc(/C=N\O)c2cocc2c1:

conformer	shape	relative energy (kcal/mol)
1	C1-C2-C3-C4 79°; C1-C2-C9-C10 173°; C10-C11-C12-N13 7°; C12-N13-O14-H32 178°	0.00
2	C1-C2-C3-C4 -165°; C1-C2-C9-C10 -68°; C10-C11-C12-N13 6°; C12-N13-O14-H32 -180°	0.38
3	C1-C2-C3-C4 -173°; C1-C2-C9-C10 -70°; C10-C11-C12-N13 -9°; C12-N13-O14-H32 -178°	0.41

C[C@@H]1Cc2[nH]cnc2C[C@@H](C#C[C@@H]2C[C@@H]3CCCC[C@@H]32)S1:

conformer	shape	relative energy (kcal/mol)
1	differs in other angles	0.00
2	differs in other angles	1.57
3	differs in other angles	3.87
4	differs in other angles	3.96
5	differs in other angles	4.02

C[C@@H]1Cc2[nH]cnc2C[C@@H](C#C[C@H]2C[C@H]3CCCC[C@H]32)S1:

conformer	shape	relative energy (kcal/mol)
1	differs in other angles	0.00
2	differs in other angles	0.10
3	differs in other angles	1.42
4	differs in other angles	2.51
5	differs in other angles	3.79

NC(=O)NS(=O)(=O)c1cc(OC(F)(F)F)co1:

conformer	shape	relative energy (kcal/mol)
1	H18-N1-C2-O3 163°; N1-C2-N4-S5 -20°; C2-N4-S5-O6 179°; N4-S5-C8-C9 114°; C9-C10-O11-C12 -77°; hydrogen bond N1-H···O7 2.06 Å	0.00
2	H18-N1-C2-O3 163°; N1-C2-N4-S5 -20°; C2-N4-S5-O6 45°; N4-S5-C8-C9 116°; C9-C10-O11-C12 -163°; hydrogen bond N1-H···O6 2.06 Å	0.34
3	H18-N1-C2-O3 163°; N1-C2-N4-S5 -21°; C2-N4-S5-O6 179°; N4-S5-C8-C9 116°; C9-C10-O11-C12 140°; hydrogen bond N1-H···O7 2.06 Å	0.39
4	H18-N1-C2-O3 -168°; N1-C2-N4-S5 18°; C2-N4-S5-O6 -171°; N4-S5-C8-C9 108°; C9-C10-O11-C12 30°; hydrogen bond N1-H···O7 2.02 Å	0.86